**Geometry, calculated (gas phase, Å, at the energy minimum)**

48
C18H26N2O2
H -2.63 -1.70 -2.15
H 3.84 -0.75 -1.05
H -0.52 0.49 -2.37
H 0.16 -1.89 3.52
C 1.97 -1.75 2.38
C -2.25 -0.75 -2.54
H 2.86 -2.41 0.54
H 2.81 -1.08 2.55
C 3.74 -0.08 -0.20
C -0.05 -0.58 0.52
H 1.94 0.62 -2.14
C -2.86 1.62 -2.96
H 2.56 2.05 -1.32
H 0.87 1.58 -1.11
C -2.57 0.14 1.46
H 4.14 -0.59 0.68
H -4.26 0.37 -0.39
N -2.66 2.71 -2.19
H 1.32 -1.27 -0.97
C -0.91 -0.42 -1.90
H -0.20 -1.21 -2.13
H 2.55 0.82 2.13
C 2.29 0.36 -0.00
H -2.82 2.65 -1.21
C -3.25 0.35 -2.20
H 2.20 -2.66 2.95
H 4.37 0.79 -0.39
C -0.31 -0.63 1.89
H 2.82 2.16 1.04
C 0.68 -1.13 2.93
C -1.58 -0.26 2.34
N -3.35 0.55 -0.76
H -4.24 0.08 -2.58
C 2.20 1.28 1.21
H -2.16 -0.83 -3.62
C 1.36 -0.91 0.06
H -1.14 -0.50 4.18
H -3.53 0.45 1.84
C 1.89 -2.08 0.90
C -2.32 0.13 0.09
O -1.91 -0.26 3.66
O -2.73 1.61 -4.17
H 0.93 -0.32 3.62
H -2.42 3.58 -2.64
C 1.89 1.20 -1.22
H 1.17 1.62 1.37
H 1.19 -2.91 0.76
C -1.06 -0.26 -0.41
SMILES: CC(C)(C)[C@H]1CCCc2c(O)cc3c(c21)CC[C@H](C(N)=O)N3